A distorted molecule: calculated positions (Å) and forces (eV/Å, ±0.009); atoms in the order of the SMILES, hydrogens last

COC(=O)/C(O)=C\C(=O)C[S@](C)=O

Energy above the relaxed shape: 3.685 eV

Positions:
C1 1.643 -2.220 -2.471
O2 1.150 -1.043 -1.742
C3 0.056 -0.501 -2.394
O4 -0.289 -0.845 -3.592
C5 -0.522 0.479 -1.644
O6 -1.405 1.241 -2.491
C7 -0.568 0.799 -0.428
C8 -0.039 0.087 0.707
O9 0.059 -1.090 0.915
C10 0.855 1.104 1.593
S11 -0.407 1.859 2.862
C12 -1.128 0.264 3.441
O13 -1.316 2.539 2.090
H14 2.407 -2.448 -1.702
H15 1.001 -2.994 -2.582
H16 2.025 -1.942 -3.372
H17 -1.326 0.781 -3.470
H18 -1.023 1.683 -0.070
H19 1.486 0.373 2.311
H20 1.309 1.892 1.287
H21 -0.298 -0.391 3.917
H22 -1.729 -0.272 2.569
H23 -1.775 0.619 4.317

Forces:
C1 2.471 2.036 4.446
O2 -2.602 -0.190 -2.428
C3 3.198 -5.303 -4.506
O4 1.195 1.368 4.635
C5 -4.996 3.417 -5.514
O6 1.454 -1.853 -2.308
C7 -0.284 0.264 5.192
C8 4.470 1.671 0.307
O9 -0.942 -0.506 0.221
C10 -4.137 -8.077 5.471
S11 5.925 -4.543 3.470
C12 -0.426 -0.635 0.369
O13 -5.343 3.695 -4.044
H14 0.019 -0.654 -1.145
H15 -2.477 -1.946 -0.030
H16 1.176 0.840 -2.353
H17 -0.089 1.448 3.513
H18 -0.866 0.991 -0.330
H19 -1.026 1.858 -1.821
H20 2.927 4.770 -2.714
H21 -1.351 1.004 -1.126
H22 1.218 1.057 2.116
H23 0.486 -0.714 -1.419